Calculated tautomeric equilibria (isolated molecules, 298.15 K, machine-learned potential, ±1.9 kJ/mol)

tautomer A,tautomer B,ΔH (A to B) (kJ/mol),ΔG (A to B) (kJ/mol),B at equilibrium (%)
NC(F)C(=O)NCc1ccccc1,NC(F)=C(O)NCc1ccccc1,128,126,<1
NC(F)C(=O)NCc1ccccc1,N=C(F)C(O)NCc1ccccc1,80,81,<1
NC(F)C(=O)NCc1ccccc1,NC(F)C(O)=NCc1ccccc1,62,63,<1
NC(=O)CCC(=O)NCO,NC(O)=CC=C(O)NCO,189,188,<1
NC(=O)CCC(=O)NCO,N=C(O)CC=C(O)NCO,157,158,<1
NC(=O)CCC(=O)NCO,N=C(O)CCC(=O)NCO,54,56,<1
NC(=O)CCC(=O)NCO,NC(=O)CCC(O)=NCO,60,59,<1
NC(F)C(=O)OCC1CC1,NC(F)=C(O)OCC1CC1,129,127,<1
NC(F)C(=O)OCC1CC1,N=C(F)C(O)OCC1CC1,74,74,<1
NCC(C=O)COC(F)(F)F,NCC(=CO)COC(F)(F)F,35,35,<1
C=CC(O)C(=O)OC,C=CC(=O)C(O)OC,55,55,<1
C=CC(O)C(=O)OC,C=CC(O)=C(O)OC,88,88,<1
CN(C)C(N)C(=O)NCCO,CN(C)C(=N)C(O)NCCO,70,69,<1
CN(C)C(N)C(=O)NCCO,CN(C)C(N)=C(O)NCCO,110,109,<1
CN(C)C(N)C(=O)NCCO,CN(C)C(N)C(O)=NCCO,60,60,<1
CC(=O)OC(C)C(C)(C)C,C=C(O)OC(C)C(C)(C)C,111,114,<1
CC(=O)NC(Br)CCO,C=C(O)NC(Br)CCO,103,104,<1
CC(=O)NC(Br)CCO,CC(O)=NC(Br)CCO,51,55,<1